Electron affinities of radicals (calculated, gas phase, 298.15 K, from a machine-learned potential, ±2 kJ/mol):

radical: anion | electron affinity (kJ/mol)
[CH2]C(=O)Nc1nccc(C(F)(F)F)n1: [CH2-]C(=O)Nc1nccc(C(F)(F)F)n1 | 216.7
C=Cc1cnc([NH])cn1: C=Cc1cnc([NH-])cn1 | 231.9
CC(=O)[N]c1nccc(C(F)(F)F)n1: CC(=O)[N-]c1nccc(C(F)(F)F)n1 | 333.7